**Bond lengths and angles (computed, gas phase, atoms numbered as in the SMILES, hydrogens last)**

Cc1ccc(N2C[C@@H]2C)cc1:

bond: length (Å)
C1-C2: 1.503
C2:C3: 1.394
C3:C4: 1.390
C4:C5: 1.393
C5-N6: 1.412
N6-C7: 1.461
C7-C8: 1.485
C8-C9: 1.499
C5:C10: 1.394
C10:C11: 1.389
C11:C2: 1.394
C8-N6: 1.458
C1-H12: 1.089
C1-H13: 1.091
C1-H14: 1.089
C3-H15: 1.083
C4-H16: 1.082
C7-H17: 1.083
C7-H18: 1.081
C8-H19: 1.085
C9-H20: 1.090
C9-H21: 1.088
C9-H22: 1.090
C10-H23: 1.082
C11-H24: 1.083

angle: value (degrees)
C1-C2-C3: 121.1
C1-C2-C11: 121.1
C3-C2-C11: 117.8
C2-C3-C4: 121.4
C3-C4-C5: 120.2
C4-C5-N6: 120.6
C4-C5-C10: 118.9
N6-C5-C10: 120.3
C5-N6-C7: 117.6
C5-N6-C8: 118.1
C7-N6-C8: 61.2
N6-C7-C8: 59.3
C7-C8-C9: 121.8
C7-C8-N6: 59.5

Cc1ccc(N2C[C@@H]2CC(=O)O)cc1:

bond: length (Å)
C1-C2: 1.503
C2:C3: 1.395
C3:C4: 1.390
C4:C5: 1.393
C5-N6: 1.416
N6-C7: 1.460
C7-C8: 1.484
C8-C9: 1.498
C9-C10: 1.504
C10=O11: 1.203
C10-O12: 1.347
C5:C13: 1.392
C13:C14: 1.390
C14:C2: 1.394
C8-N6: 1.454
C1-H15: 1.091
C1-H16: 1.089
C1-H17: 1.089
C3-H18: 1.083
C4-H19: 1.082
C7-H20: 1.081
C7-H21: 1.083
C8-H22: 1.084
C9-H23: 1.092
C9-H24: 1.089
O12-H25: 0.966
C13-H26: 1.082
C14-H27: 1.083

angle: value (degrees)
C1-C2-C3: 121.0
C1-C2-C14: 121.1
C3-C2-C14: 117.9
C2-C3-C4: 121.5
C3-C4-C5: 119.8
C4-C5-N6: 120.2
C4-C5-C13: 119.4
N6-C5-C13: 120.3
C5-N6-C7: 117.8
C5-N6-C8: 118.2
C7-N6-C8: 61.2
N6-C7-C8: 59.2
C7-C8-C9: 120.8
C7-C8-N6: 59.6